## Bonds broken and formed, calculated (isolated molecules, 298.15 K, bond dissociation enthalpies in kJ/mol, ±3 kJ/mol)

CC(=O)c1cc2cccc(C(C)=O)c2[nH]1 + ammonia (N) → acetamide (CC(N)=O) + CC(=O)c1cc2ccccc2[nH]1; broken C-C in CC(=O)c1cc2cccc(C(C)=O)c2[nH]1 431, N-H in ammonia (N) 449; formed C-N in acetamide (CC(N)=O) 410, C-H in CC(=O)c1cc2ccccc2[nH]1 477; ΔH 880 - 887 = -7 kJ/mol

CC(=O)c1cc2cccc(CN)c2[nH]1 + methane (C) → CCc1cccc2cc(C(C)=O)[nH]c12 + ammonia (N); broken C-N in CC(=O)c1cc2cccc(CN)c2[nH]1 312, C-H in methane (C) 438; formed C-C in CCc1cccc2cc(C(C)=O)[nH]c12 320, N-H in ammonia (N) 449; ΔH 750 - 769 = -19 kJ/mol

CC(=O)c1cc2cccc(CO)c2[nH]1 + hydrogen chloride (Cl) → CC(=O)c1cc2cccc(C(O)Cl)c2[nH]1 + hydrogen ([H][H]); broken C-H in CC(=O)c1cc2cccc(CO)c2[nH]1 345, Cl-H in hydrogen chloride (Cl) 431; formed C-Cl in CC(=O)c1cc2cccc(C(O)Cl)c2[nH]1 292, H-H in hydrogen ([H][H]) 435; ΔH 776 - 727 = 49 kJ/mol

CC(=O)c1cc2cccc(O)c2[nH]1 + hydrogen sulfide (S) → CC(=O)S + Oc1cccc2cc[nH]c12; broken C-C in CC(=O)c1cc2cccc(O)c2[nH]1 455, S-H in hydrogen sulfide (S) 380; formed C-S in CC(=O)S 310, C-H in Oc1cccc2cc[nH]c12 499; ΔH 835 - 809 = 26 kJ/mol